Reaction enthalpies from bond strengths (computed, isolated molecules, 298.15 K, bond dissociation enthalpies in kcal/mol, from a machine-learned potential, ±0.6 kcal/mol)

CCOC(C)c1cc(O)cnn1 + hydrogen chloride (Cl) -> CCOC(C)c1cc(O)c(Cl)nn1 + hydrogen ([H][H]); broken C-H in CCOC(C)c1cc(O)cnn1 107.7, Cl-H in hydrogen chloride (Cl) 103.0; formed C-Cl in CCOC(C)c1cc(O)c(Cl)nn1 94.7, H-H in hydrogen ([H][H]) 104.1; ΔH 210.7 - 198.8 = 11.9 kcal/mol